Computed deprotonation enthalpies of C=COCC(=C)S(C)=O (gas phase, 298.15 K, from a machine-learned potential, ±2 kJ/mol)

{"ion_formed": "C=COCC(=C)S([CH2-])=O", "atom": "C", "deprotonation_enthalpy_kj_per_mol": 1536.4}